**Reaction enthalpies from bond strengths (calculated, isolated molecules, 298.15 K, bond dissociation enthalpies in kJ/mol, machine-learned potential, ±2 kJ/mol)**

COC=COc1ccccc1 + Cl → COC=COc1ccccc1Cl + [H][H]
Broken: C-H in COC=COc1ccccc1 473.5, Cl-H in Cl 431.1
Formed: C-Cl in COC=COc1ccccc1Cl 392.9, H-H in [H][H] 435.4
ΔH = 904.6 - 828.3 = 76.3 kJ/mol